**Bond dissociation enthalpies (computed, gas phase, 298.15 K, ±2 kJ/mol)**

N#Cc1cc(N)c(Cc2ccccc2)o1:

bond: radicals formed | bond dissociation enthalpy (kJ/mol)
C-C: [C]#N + Nc1c[c]oc1Cc1ccccc1 | 583.1
C-N: N#Cc1c[c]c(Cc2ccccc2)o1 + amino radical ([NH2]) | 456.1
C-C: N#Cc1cc(N)[c]o1 + benzyl radical ([CH2]c1ccccc1) | 430.0
C-C: [CH2]c1oc(C#N)cc1N + phenyl radical ([c]1ccccc1) | 353.7
C-H: N#Cc1[c]c(N)c(Cc2ccccc2)o1 + hydrogen atom ([H]) | 505.3
N-H: N#Cc1cc([NH])c(Cc2ccccc2)o1 + hydrogen atom ([H]) | 369.3
C-H: N#Cc1cc(N)c([CH]c2ccccc2)o1 + hydrogen atom ([H]) | 331.9
C-H: N#Cc1cc(N)c(Cc2[c]cccc2)o1 + hydrogen atom ([H]) | 472.9
C-H: N#Cc1cc(N)c(Cc2c[c]ccc2)o1 + hydrogen atom ([H]) | 471.7
C-H: N#Cc1cc(N)c(Cc2cc[c]cc2)o1 + hydrogen atom ([H]) | 473.1

N#Cc1cc(N)oc1C#N:

C-C: [C]#N + N#Cc1[c]cc(N)o1 | 577.0
C-N: N#Cc1c[c]oc1C#N + amino radical ([NH2]) | 482.7
C-C: N#Cc1[c]oc(N)c1 + [C]#N | 580.2
C-H: N#Cc1[c]c(N)oc1C#N + hydrogen atom ([H]) | 514.3
N-H: N#Cc1cc([NH])oc1C#N + hydrogen atom ([H]) | 350.1